Reaction energies (calculated, gas phase, 298.15 K, ±1.8 to 5 kJ/mol)

reaction	type	reaction enthalpy (kJ/mol)
Cc1cc(C(=O)O)cc(N(C)C)c1 + C -> Cc1cc(C)cc(N(C)C)c1 + O=CO	exchange of groups with methane	45
Cc1cc(C(=O)O)cc(N(C)C)c1 + ClCl -> Cc1cc(C(=O)O)cc(N(C)C)c1Cl + Cl	chlorination of the aromatic ring	-116
CC(=O)Oc1ccc(C(C)=O)o1 + ClCl -> CC(=O)c1ccc(OC(=O)CCl)o1 + Cl	chlorination of a saturated carbon	-92
CC(=O)Oc1ccc(C(C)=O)o1 + NO -> CC(=O)Oc1ccc(C(C)=NO)o1 + O	oxime formation	-44
C#CC1CCCC(OC(C)=O)C1 + ClCl -> C#CC1CCCC(Cl)(OC(C)=O)C1 + Cl	chlorination of a saturated carbon	-122
C#CC1CCCC(OC(C)=O)C1 + ClCl -> C#CC1(Cl)CCCC(OC(C)=O)C1 + Cl	chlorination of a saturated carbon	-122
COCNC(=O)CS + O -> COCN + O=C(O)CS	hydrolysis of the C(=O)-N bond	28
COCNC(=O)CS + C -> CCS + COCNC=O	exchange of groups with methane	43
CSCN + OO -> CS(=O)CN + O	oxidation of the sulfur atom with hydrogen peroxide	-221
CSCN + ClCl -> CSC(N)Cl + Cl	chlorination of a saturated carbon	-133
CC(C)(COC(=O)C1CCCSC1)c1nncc2[nH]ccc12 + ClCl -> CC(CCl)(COC(=O)C1CCCSC1)c1nncc2[nH]ccc12 + Cl	chlorination of a saturated carbon	-111
CC(C)(COC(=O)C1CCCSC1)c1nncc2[nH]ccc12 + O[N+](=O)[O-] -> CC(C)(COC(=O)C1CCCSC1)c1nncc2[nH]cc([N+](=O)[O-])c12 + O	nitration of the aromatic ring with nitric acid	-78
N#CCC(=O)c1cccc(C(N)=O)c1 + C -> CC#N + CC(=O)c1cccc(C(N)=O)c1	exchange of groups with methane	-8
N#CCC(=O)c1cccc(C(N)=O)c1 + ClCl -> N#CCC(=O)c1cc(Cl)cc(C(N)=O)c1 + Cl	chlorination of the aromatic ring	-117
CC(C)(C)CC(F)CO + ClCl -> CC(C)(C)CC(F)(Cl)CO + Cl	chlorination of a saturated carbon	-123
CC(C)(C)CC(F)CO -> C=C(F)CC(C)(C)C + O	loss of water	30
CSCNC(=O)NCSC + ClCl -> CSCNC(=O)NCSCCl + Cl	chlorination of a saturated carbon	-115
CSCNC(=O)NCSC + ClCl -> CSCNC(=O)NC(Cl)SC + Cl	chlorination of a saturated carbon	-121
C#CCCC(C)O -> C#CCC=CC + O	loss of water	47
C#CCCC(C)O -> C#CCCC(C)=O + [H][H]	loss of hydrogen from the alcohol	58
C=CC(OC#N)c1ccc(F)cc1 + ClCl -> C=CC(OC#N)c1ccc(F)cc1Cl + Cl	chlorination of the aromatic ring	-115
C=CC(OC#N)c1ccc(F)cc1 + O -> C=CC(OC(N)=O)c1ccc(F)cc1	addition of water to the C≡N bond	-170
O=Cc1cccc(NCBr)c1 + NO -> ON=Cc1cccc(NCBr)c1 + O	oxime formation	-51
O=Cc1cccc(NCBr)c1 + OO -> O=C(O)c1cccc(NCBr)c1 + O	oxidation of the C(=O)-H group with hydrogen peroxide	-364